# Proton affinities (computed, gas phase, 298.15 K, from a machine-learned potential, ±0.6 kcal/mol)

## CC(C)c1cccc(S(=O)(=O)NC[N+](=O)[O-])c1

ion formed,atom,proton affinity (kcal/mol)
CC(C)c1cccc(S(=O)(=[OH+])NC[N+](=O)[O-])c1,O,195.3

## CC(=O)C(CCC=O)CS(C)(=O)=O

ion formed,atom,proton affinity (kcal/mol)
CC(=[OH+])C(CCC=O)CS(C)(=O)=O,O,211.2
CC(=O)C(CCC=O)CS(C)(=O)=[OH+],O,210.0
CC(=O)C(CCC=[OH+])CS(C)(=O)=O,O,208.8

## OB(O)c1cccc2ccccc12

ion formed,atom,proton affinity (kcal/mol)
OB([OH2+])c1cccc2ccccc12,O,187.0

## COc1nc(Br)cc(N(C)C)n1

ion formed,atom,proton affinity (kcal/mol)
COc1nc(N(C)C)cc(Br)[nH+]1,N,232.5
COc1nc(Br)cc(N(C)C)[nH+]1,N,226.7
COc1nc(Br)cc([NH+](C)C)n1,N,212.9
C[OH+]c1nc(Br)cc(N(C)C)n1,O,192.4

## CN1CCN(S(C)(=O)=O)CC1

ion formed,atom,proton affinity (kcal/mol)
C[NH+]1CCN(S(C)(=O)=O)CC1,N,226.2
CN1CCN(S(C)(=O)=[OH+])CC1,O,198.0

## FC1C=CCOO1

ion formed,atom,proton affinity (kcal/mol)
FC1C=CC[OH+]O1,O,173.7
FC1C=CCO[OH+]1,O,170.7